One bond to hydrogen stretched or pressed: calculated positions (Å) and forces (eV/Å, ±0.009); atoms in the order of the SMILES, hydrogens last

molecule,bond,relaxed length (Å),length (Å),"force on H, away from its neighbour (eV/Å)",energy above the relaxed shape (eV)
Cc1ccc(CC(=N)OCC=O)cc1,C6–H21,1.09,1.42,-4.42,0.98
NCC[C@H](O)[C@@H](O)c1ccco1,N1–H14,1.01,0.93,4.71,0.18
COCC1=C[C@H](Br)C1,C8–H16,1.09,1.00,3.69,0.14
CS/C(O)=C/C(=O)CCO,C5–H15,1.07,1.19,-2.82,0.17

Cc1ccc(CC(=N)OCC=O)cc1

atom,x (Å),y (Å),z (Å),Fx (eV/Å),Fy (eV/Å),Fz (eV/Å)
C1,-1.79,3.82,1.80,0.00,0.00,-0.03
C2,-1.09,2.76,1.01,0.02,0.02,0.02
C3,-1.77,2.01,0.05,-0.01,-0.02,0.02
C4,-1.11,1.05,-0.71,-0.03,0.02,0.04
C5,0.25,0.81,-0.53,-0.18,-0.09,-0.31
C6,0.95,-0.26,-1.31,-1.48,-0.35,-3.11
C7,0.91,-1.61,-0.65,-0.12,-0.01,-0.44
N8,0.42,-1.94,0.47,0.01,0.08,0.05
O9,1.52,-2.53,-1.43,0.02,-0.04,0.04
C10,1.60,-3.84,-0.86,0.03,0.02,0.03
C11,0.24,-4.49,-0.75,0.02,0.00,0.00
O12,0.08,-5.56,-0.22,-0.01,-0.01,0.00
C13,0.93,1.55,0.43,0.10,-0.01,-0.01
C14,0.27,2.51,1.19,-0.04,-0.01,0.00
H15,-1.77,4.78,1.28,0.00,0.00,0.00
H16,-2.84,3.56,1.96,0.00,0.00,0.00
H17,-1.33,3.96,2.78,0.01,0.00,0.02
H18,-2.83,2.18,-0.11,0.00,0.00,-0.01
H19,-1.66,0.48,-1.45,0.02,0.00,-0.01
H20,2.00,0.00,-1.47,-0.13,-0.03,-0.28
H21,0.37,-0.41,-2.60,1.82,0.43,4.01
H22,0.01,-1.13,0.93,-0.02,-0.01,0.00
H23,2.22,-4.42,-1.54,0.00,0.01,0.00
H24,2.06,-3.81,0.13,-0.01,-0.01,-0.03
H25,-0.59,-3.95,-1.23,-0.01,0.01,0.00
H26,1.99,1.37,0.59,0.00,0.01,0.00
H27,0.82,3.07,1.94,0.01,-0.01,-0.01

NCC[C@H](O)[C@@H](O)c1ccco1

atom,x (Å),y (Å),z (Å),Fx (eV/Å),Fy (eV/Å),Fz (eV/Å)
N1,2.88,0.87,-1.78,-1.92,-3.54,2.12
C2,1.43,0.81,-2.04,0.02,-0.07,0.10
C3,0.75,-0.17,-1.10,-0.04,0.02,-0.05
C4,0.86,0.25,0.36,-0.01,0.01,-0.01
O5,2.20,0.20,0.82,0.02,0.01,0.00
C6,0.08,-0.67,1.30,-0.04,0.03,0.01
O7,0.35,-0.29,2.64,0.00,0.00,-0.01
C8,-1.39,-0.58,1.11,0.01,-0.02,-0.02
C9,-2.35,0.18,1.70,0.02,0.01,0.02
C10,-3.59,-0.17,1.06,-0.01,-0.01,-0.01
C11,-3.28,-1.12,0.14,0.02,0.02,0.02
O12,-1.94,-1.38,0.15,0.01,0.00,0.01
H13,3.33,0.03,-2.11,-0.04,-0.07,0.07
H14,3.26,1.58,-2.24,1.96,3.65,-2.25
H15,1.02,1.80,-1.88,0.01,0.01,0.00
H16,1.21,0.54,-3.08,0.01,0.00,0.00
H17,-0.30,-0.25,-1.38,0.02,0.00,0.01
H18,1.18,-1.17,-1.22,0.00,0.00,0.00
H19,0.45,1.26,0.48,0.00,-0.01,0.00
H20,2.74,0.58,0.11,-0.01,-0.01,0.01
H21,0.40,-1.70,1.12,0.01,-0.02,0.00
H22,1.29,-0.08,2.65,0.00,0.00,0.00
H23,-2.19,0.88,2.50,-0.01,-0.01,-0.01
H24,-4.57,0.22,1.27,0.00,0.00,0.00
H25,-3.86,-1.68,-0.57,-0.01,-0.01,-0.01

COCC1=C[C@H](Br)C1

atom,x (Å),y (Å),z (Å),Fx (eV/Å),Fy (eV/Å),Fz (eV/Å)
C1,1.44,0.28,1.86,0.00,-0.01,0.01
O2,1.44,1.26,0.85,-0.01,0.01,-0.02
C3,0.14,1.52,0.36,0.00,0.02,0.02
C4,-0.43,0.36,-0.37,-0.09,-0.01,-0.02
C5,-1.59,-0.31,-0.33,0.03,0.02,0.02
C6,-1.22,-1.21,-1.47,-0.02,0.04,-0.02
Br7,-1.16,-3.12,-1.04,0.01,0.01,0.00
C8,0.16,-0.50,-1.47,-2.62,2.08,-1.05
H9,2.47,0.16,2.19,0.00,0.00,0.00
H10,1.07,-0.69,1.50,0.00,0.00,0.00
H11,0.83,0.59,2.71,0.00,0.00,0.00
H12,-0.53,1.80,1.19,0.01,0.00,-0.01
H13,0.24,2.37,-0.31,0.00,-0.01,0.01
H14,-2.49,-0.24,0.26,-0.01,0.00,0.01
H15,-1.80,-1.14,-2.38,-0.01,0.00,-0.01
H16,0.92,-1.09,-1.19,2.78,-2.18,1.05
H17,0.42,0.01,-2.40,-0.07,0.03,0.00

CS/C(O)=C/C(=O)CCO

atom,x (Å),y (Å),z (Å),Fx (eV/Å),Fy (eV/Å),Fz (eV/Å)
C1,0.46,1.49,-3.96,0.00,-0.02,0.00
S2,0.61,-0.13,-3.19,0.00,0.00,0.01
C3,0.23,0.26,-1.54,0.04,-0.11,-0.08
O4,-0.08,1.51,-1.28,-0.01,0.00,0.03
C5,0.25,-0.71,-0.57,0.63,-2.45,-0.60
C6,-0.08,-0.36,0.78,0.03,-0.11,0.01
O7,-0.38,0.82,1.09,0.00,0.02,-0.03
C8,-0.06,-1.43,1.83,0.01,-0.02,0.01
C9,-0.16,-0.88,3.24,0.02,0.01,0.01
O10,-1.41,-0.26,3.49,-0.02,-0.01,0.02
H11,1.17,2.19,-3.53,0.02,0.02,0.00
H12,0.68,1.34,-5.01,0.00,0.00,0.00
H13,-0.55,1.87,-3.85,-0.01,0.00,0.00
H14,-0.27,1.53,-0.29,0.00,0.01,0.01
H15,0.53,-1.83,-0.85,-0.68,2.66,0.64
H16,-0.90,-2.10,1.64,0.00,0.00,0.00
H17,0.85,-2.03,1.71,-0.01,0.01,0.00
H18,0.66,-0.18,3.42,-0.01,-0.01,0.00
H19,-0.07,-1.69,3.96,0.00,0.01,-0.01
H20,-1.45,0.49,2.88,0.01,0.01,-0.01